**Reaction enthalpies from bond strengths, computed (isolated molecules, 298.15 K, bond dissociation enthalpies in kJ/mol, machine-learned potential, ±2 kJ/mol)**

CS(=O)(=O)C#[N+][O-] + CCl → C + O=S(=O)(C#[N+][O-])CCl
Broken: H-C in CS(=O)(=O)C#[N+][O-] 438.7, C-Cl in CCl 349.7
Formed: H-C in C 438.0, C-Cl in O=S(=O)(C#[N+][O-])CCl 338.8
ΔH = 788.4 - 776.8 = 11.6 kJ/mol